**Tautomers (computed, gas phase, 298.15 K, from a machine-learned potential, ±0.4 kcal/mol)**

tautomer A: tautomer B, ΔH (A to B) (kcal/mol), ΔG (A to B) (kcal/mol)
CC(CCBr)=C(O)O: CC(CCBr)C(=O)O, -23.7, -23.6
CC(CCBr)C(=N)O: CC(CCBr)C(N)=O, -12.3, -12.6
CC(CCBr)=C(N)O: CC(CCBr)C(N)=O, -24.7, -24.2
CC(CCBr)=[N+]([O-])O: CC(CCBr)[N+](=O)[O-], -10.8, -10.1
CC(CCC#N)C(=N)O: CC(CCC#N)C(N)=O, -12.6, -12.9
CC(CCC#N)=C(N)O: CC(CCC#N)C(N)=O, -23.8, -23.7
CC(CC=CO)C1CC1: CC(CCC=O)C1CC1, -8.7, -8.6
CC(CCCN)=C(O)O: CC(CCCN)C(=O)O, -19.8, -19.4
CC(CCCN)C(=N)O: CC(CCCN)C(N)=O, -12.3, -11.4
CC(CCCN)=C(N)O: CC(CCCN)C(N)=O, -17.1, -17.1
CC(CCCN)=[N+]([O-])O: CC(CCCN)[N+](=O)[O-], -10.6, -10.8